Calculated positions (Å), molecules relaxed and distorted. Atoms in the order of the SMILES, hydrogens last

CP(C)[C@@H]1C=C1[S@@](C)=O

303 meV higher:
atom,x (Å),y (Å),z (Å)
C1,0.127,-0.036,-2.240
P2,-1.419,-0.583,-1.407
C3,-1.998,1.017,-0.846
C4,-0.632,-1.219,0.127
C5,-1.230,-1.017,1.493
C6,-0.168,-0.308,1.236
S7,0.996,0.868,1.801
C8,2.408,-0.191,1.618
O9,1.111,1.831,0.665
H10,0.742,-0.884,-2.471
H11,0.704,0.625,-1.583
H12,-0.061,0.427,-3.157
H13,-1.247,1.584,-0.340
H14,-2.851,0.911,-0.141
H15,-2.389,1.616,-1.695
H16,-0.134,-2.178,-0.015
H17,-2.084,-1.240,2.207
H18,3.257,0.392,1.863
H19,2.306,-1.091,2.318
H20,2.478,-0.598,0.587

Relaxed:
atom,x (Å),y (Å),z (Å)
C1,0.149,-0.034,-2.241
P2,-1.397,-0.588,-1.414
C3,-2.005,1.037,-0.823
C4,-0.652,-1.234,0.138
C5,-1.267,-0.989,1.497
C6,-0.161,-0.350,1.272
S7,1.003,0.864,1.781
C8,2.424,-0.222,1.617
O9,1.102,1.853,0.684
H10,0.763,-0.901,-2.488
H11,0.712,0.648,-1.601
H12,-0.104,0.469,-3.175
H13,-1.219,1.614,-0.333
H14,-2.842,0.901,-0.137
H15,-2.370,1.595,-1.685
H16,-0.147,-2.189,-0.008
H17,-2.086,-1.225,2.150
H18,3.302,0.380,1.842
H19,2.332,-1.041,2.328
H20,2.463,-0.585,0.594

O=C(O)CCC(=O)C1CCC1

Relaxed:
atom,x (Å),y (Å),z (Å)
O1,-0.062,-1.282,-2.084
C2,-0.772,-0.430,-2.553
O3,-0.746,-0.102,-3.858
C4,-1.795,0.369,-1.796
C5,-1.657,0.159,-0.303
C6,-0.353,0.722,0.231
O7,0.295,1.520,-0.411
C8,0.083,0.201,1.572
C9,0.911,-1.110,1.373
C10,2.195,-0.263,1.498
C11,1.354,0.873,2.123
H12,-0.069,-0.658,-4.264
H13,-2.780,0.063,-2.151
H14,-1.666,1.416,-2.059
H15,-1.716,-0.899,-0.046
H16,-2.467,0.662,0.229
H17,-0.781,0.119,2.230
H18,0.774,-1.781,2.219
H19,0.751,-1.655,0.444
H20,3.003,-0.675,2.096
H21,2.577,0.025,0.522
H22,1.372,0.844,3.212
H23,1.548,1.884,1.775

473 meV higher:
atom,x (Å),y (Å),z (Å)
O1,-0.086,-1.296,-2.040
C2,-0.732,-0.416,-2.588
O3,-0.762,-0.099,-3.848
C4,-1.792,0.359,-1.796
C5,-1.673,0.203,-0.336
C6,-0.366,0.723,0.234
O7,0.255,1.526,-0.399
C8,0.065,0.207,1.571
C9,0.928,-1.131,1.402
C10,2.170,-0.244,1.473
C11,1.338,0.867,2.130
H12,-0.052,-0.659,-4.276
H13,-2.797,0.054,-2.155
H14,-1.683,1.428,-2.035
H15,-1.727,-0.871,-0.032
H16,-2.461,0.642,0.224
H17,-0.767,0.152,2.230
H18,0.763,-1.778,2.215
H19,0.751,-1.668,0.487
H20,3.005,-0.689,2.074
H21,2.606,0.010,0.548
H22,1.363,0.837,3.173
H23,1.541,1.866,1.748